Distorted molecules: calculated positions (Å), relaxed positions (Å), forces (eV/Å, ±0.009) and work on the way back, half of force times distance (eV); atoms in the order of the SMILES, hydrogens last

## CC(C)[C@@H]1CC[C@H](C#N)C1=O

atom x y z x0 y0 z0 Fx Fy Fz work
C1 1.108 -1.589 0.641 1.174 -1.564 0.661 11.698 14.130 11.723 0.680
C2 1.521 -0.178 0.107 1.542 -0.230 0.024 0.462 -1.763 -3.076 0.178
C3 2.381 0.506 1.104 2.386 0.613 0.973 -5.368 7.100 -6.505 0.793
C4 0.362 0.682 -0.401 0.314 0.556 -0.444 -1.587 -5.035 0.036 0.355
C5 -0.672 0.975 0.611 -0.739 0.942 0.599 -3.309 -2.218 0.411 0.145
C6 -2.015 1.301 -0.117 -2.022 1.129 -0.219 3.863 -4.778 -3.541 0.578
C7 -1.959 -0.044 -1.269 -1.986 -0.035 -1.218 -2.078 -0.367 2.226 0.083
C8 -2.436 -1.390 -0.525 -2.457 -1.274 -0.602 3.835 9.743 -5.743 0.746
N9 -2.835 -2.251 0.024 -2.799 -2.244 -0.073 -2.967 -6.852 4.307 -0.286
C10 -0.451 -0.180 -1.613 -0.473 -0.187 -1.515 -7.526 11.808 18.212 0.934
O11 -0.094 -0.737 -2.418 -0.020 -0.782 -2.455 8.336 -11.275 -16.732 0.872
H12 0.672 -2.115 0.208 0.546 -2.170 0.008 -12.144 -13.554 -13.057 2.444
H13 0.550 -1.501 1.554 0.648 -1.425 1.606 -0.097 0.405 0.773 0.031
H14 1.981 -2.162 0.896 2.077 -2.137 0.874 0.773 0.137 0.290 0.036
H15 2.142 -0.302 -0.891 2.127 -0.437 -0.876 -0.833 -0.232 1.932 0.036
H16 3.191 0.094 1.270 3.295 0.083 1.252 7.535 -3.982 2.142 0.394
H17 1.826 0.907 1.838 1.836 0.831 1.890 -1.575 0.677 3.300 0.052
H18 2.614 1.570 0.479 2.672 1.561 0.516 0.056 -2.454 1.672 0.044
H19 0.612 1.516 -0.908 0.664 1.472 -0.937 1.490 3.033 -1.419 -0.007
H20 -0.423 1.828 1.143 -0.471 1.837 1.155 0.607 1.328 1.728 0.002
H21 -0.969 0.037 1.291 -0.880 0.131 1.314 1.148 2.138 -1.163 0.138
H22 -1.932 2.077 -0.800 -1.978 2.064 -0.779 -0.148 1.898 -0.713 -0.016
H23 -2.873 1.180 0.389 -2.924 1.134 0.387 -2.836 0.129 1.926 0.067
H24 -2.582 0.054 -2.212 -2.533 0.134 -2.143 0.666 -0.016 1.273 0.060

Sum of the work: 8.356 eV. Energy above the relaxed shape: 7.517 eV

## C=CCS/C=C\C(=O)OC

atom x y z x0 y0 z0 Fx Fy Fz work
C1 2.266 -0.645 3.083 2.341 -0.723 3.043 1.963 -7.622 0.957 0.352
C2 0.995 -0.722 2.928 1.015 -0.592 3.011 4.202 12.395 -2.669 0.737
C3 0.322 0.787 2.653 0.320 0.684 2.683 -0.406 -3.264 -1.370 0.148
S4 -0.737 0.568 1.004 -0.722 0.560 1.191 0.873 0.430 2.392 0.228
C5 0.606 0.172 -0.054 0.527 0.255 0.034 -3.699 1.418 6.895 0.508
C6 0.512 0.080 -1.253 0.365 0.089 -1.290 -15.484 0.857 0.807 1.127
C7 -1.078 0.134 -1.983 -0.957 0.136 -1.911 6.650 -0.803 2.280 0.484
O8 -1.999 0.233 -1.223 -1.993 0.333 -1.316 -0.833 -0.051 -2.479 0.110
O9 -0.828 -0.088 -3.365 -0.893 -0.073 -3.239 -3.539 0.881 3.165 0.321
C10 -2.192 -0.054 -3.894 -2.163 -0.056 -3.897 0.410 1.538 -1.795 0.007
H11 2.808 -1.714 3.244 2.807 -1.669 3.277 -0.875 2.668 -0.021 0.060
H12 2.862 0.101 2.809 2.992 0.120 2.848 2.109 3.135 -0.776 0.152
H13 0.325 -1.277 3.143 0.381 -1.449 3.203 -7.678 -7.876 2.456 0.536
H14 -0.434 0.903 3.438 -0.389 0.957 3.466 0.251 0.483 -0.309 0.014
H15 1.065 1.599 2.561 1.028 1.503 2.566 -0.512 -0.484 0.115 0.033
H16 1.459 0.182 0.411 1.525 0.187 0.451 4.786 -0.168 2.615 0.210
H17 1.053 0.009 -1.896 1.220 -0.098 -1.921 11.763 -1.716 -12.503 1.230
H18 -2.022 -0.232 -4.952 -1.950 -0.234 -4.945 -0.354 0.217 -0.143 -0.013
H19 -2.777 -0.867 -3.518 -2.806 -0.836 -3.497 -0.357 -0.164 0.530 0.008
H20 -2.673 0.985 -3.733 -2.648 0.906 -3.760 0.732 -1.872 -0.147 0.085

Sum of the work: 6.338 eV. Energy above the relaxed shape: 6.426 eV

## CC(=O)N[C@@H](CC=O)CCN

atom x y z x0 y0 z0 Fx Fy Fz work
C1 0.426 -3.208 -1.976 0.306 -3.089 -1.922 1.380 6.173 9.813 0.549
C2 -0.308 -1.753 -1.634 -0.228 -1.710 -1.621 6.316 -8.501 8.637 0.126
O3 -0.749 -1.087 -2.388 -0.737 -1.011 -2.482 -5.067 7.049 -8.446 0.634
N4 -0.207 -1.423 -0.269 -0.097 -1.308 -0.329 2.238 0.392 1.759 0.093
C5 -0.456 -0.005 0.052 -0.399 0.058 0.064 6.037 -1.159 4.727 0.164
C6 -1.020 0.068 1.380 -1.005 0.091 1.459 -2.675 1.459 5.614 0.218
C7 -0.087 -0.526 2.560 -0.145 -0.460 2.557 -22.717 11.569 6.386 1.031
O8 0.739 -0.960 2.128 0.870 -1.097 2.386 22.714 -12.108 -6.545 1.473
C9 0.892 1.039 0.046 0.838 0.945 -0.094 1.627 -7.931 -6.384 0.776
C10 0.793 2.404 0.298 0.634 2.389 0.338 -14.260 -7.053 6.751 1.322
N11 -0.537 2.888 -0.250 -0.586 2.934 -0.257 0.857 2.933 -1.008 0.050
H12 -0.206 -3.556 -2.494 -0.368 -3.579 -2.619 -7.902 -5.372 -7.641 1.179
H13 0.426 -3.652 -1.003 0.422 -3.698 -1.029 0.940 -0.670 0.172 0.011
H14 1.209 -2.794 -2.375 1.276 -2.986 -2.407 4.841 1.040 -2.183 0.097
H15 0.524 -1.853 0.445 0.487 -1.841 0.292 -2.142 0.824 -2.819 0.260
H16 -1.063 0.332 -0.588 -1.159 0.404 -0.632 -4.563 2.665 -4.965 0.424
H17 -1.261 1.086 1.834 -1.294 1.112 1.717 0.084 -0.695 -1.308 0.066
H18 -1.945 -0.501 1.576 -1.934 -0.489 1.477 -0.012 0.116 -0.599 0.030
H19 -0.631 -0.425 3.648 -0.507 -0.271 3.583 1.621 -0.438 -1.207 0.106
H20 1.076 0.900 -1.232 1.117 0.917 -1.150 0.125 0.277 3.166 0.135
H21 1.730 0.407 0.545 1.668 0.517 0.470 -1.216 1.604 -0.827 0.157
H22 0.532 2.315 1.405 0.528 2.442 1.423 0.790 1.334 -0.647 0.077
H23 1.398 2.987 0.107 1.537 2.956 0.085 11.339 9.402 -3.120 0.677
H24 -0.381 2.940 -1.308 -0.546 2.855 -1.265 -0.487 0.045 1.732 0.076
H25 -0.614 3.958 0.067 -0.676 3.918 -0.044 0.134 -2.956 -1.059 0.114

Sum of the work: 9.846 eV. Energy above the relaxed shape: 9.704 eV